## Calculated bond dissociation enthalpies (gas phase, 298.15 K, some bonds left out, ±1.8 kJ/mol)

### CSc1ccc(N)[nH]1

{"bond": "C-H", "radicals_formed": "CSc1[c]cc(N)[nH]1 + hydrogen atom, [H]", "bond_dissociation_enthalpy_kj_per_mol": 499.3}
{"bond": "C-H", "radicals_formed": "CSc1c[c]c(N)[nH]1 + hydrogen atom, [H]", "bond_dissociation_enthalpy_kj_per_mol": 498.9}
{"bond": "C-N", "radicals_formed": "CSc1cc[c][nH]1 + amino radical, [NH2]", "bond_dissociation_enthalpy_kj_per_mol": 452.4}
{"bond": "C-H", "radicals_formed": "[CH2]Sc1ccc(N)[nH]1 + hydrogen atom, [H]", "bond_dissociation_enthalpy_kj_per_mol": 397.0}
{"bond": "C-S", "radicals_formed": "C[S] + Nc1cc[c][nH]1", "bond_dissociation_enthalpy_kj_per_mol": 393.7}
{"bond": "N-H", "radicals_formed": "CSc1ccc([NH])[nH]1 + hydrogen atom, [H]", "bond_dissociation_enthalpy_kj_per_mol": 327.5}
{"bond": "N-H", "radicals_formed": "CSC1=CC=C(N)[N]1 + hydrogen atom, [H]", "bond_dissociation_enthalpy_kj_per_mol": 313.1}
{"bond": "C-S", "radicals_formed": "methyl radical, [CH3] + Nc1ccc([S])[nH]1", "bond_dissociation_enthalpy_kj_per_mol": 225.6}

### Cc1ccc(N)[nH]1

{"bond": "C-H", "radicals_formed": "Cc1c[c]c(N)[nH]1 + hydrogen atom, [H]", "bond_dissociation_enthalpy_kj_per_mol": 499.0}
{"bond": "C-H", "radicals_formed": "Cc1[c]cc(N)[nH]1 + hydrogen atom, [H]", "bond_dissociation_enthalpy_kj_per_mol": 497.0}
{"bond": "C-C", "radicals_formed": "methyl radical, [CH3] + Nc1cc[c][nH]1", "bond_dissociation_enthalpy_kj_per_mol": 462.6}
{"bond": "C-N", "radicals_formed": "Cc1cc[c][nH]1 + amino radical, [NH2]", "bond_dissociation_enthalpy_kj_per_mol": 452.9}
{"bond": "C-H", "radicals_formed": "[CH2]c1ccc(N)[nH]1 + hydrogen atom, [H]", "bond_dissociation_enthalpy_kj_per_mol": 358.5}
{"bond": "N-H", "radicals_formed": "Cc1ccc([NH])[nH]1 + hydrogen atom, [H]", "bond_dissociation_enthalpy_kj_per_mol": 320.7}
{"bond": "N-H", "radicals_formed": "CC1=CC=C(N)[N]1 + hydrogen atom, [H]", "bond_dissociation_enthalpy_kj_per_mol": 319.9}

### Cc1ccc(O)[nH]1

{"bond": "C-H", "radicals_formed": "Cc1c[c]c(O)[nH]1 + hydrogen atom, [H]", "bond_dissociation_enthalpy_kj_per_mol": 502.6}
{"bond": "C-H", "radicals_formed": "Cc1[c]cc(O)[nH]1 + hydrogen atom, [H]", "bond_dissociation_enthalpy_kj_per_mol": 498.6}
{"bond": "C-O", "radicals_formed": "Cc1cc[c][nH]1 + hydroxyl radical, [OH]", "bond_dissociation_enthalpy_kj_per_mol": 482.3}
{"bond": "C-C", "radicals_formed": "methyl radical, [CH3] + Oc1cc[c][nH]1", "bond_dissociation_enthalpy_kj_per_mol": 465.7}
{"bond": "C-H", "radicals_formed": "[CH2]c1ccc(O)[nH]1 + hydrogen atom, [H]", "bond_dissociation_enthalpy_kj_per_mol": 358.2}
{"bond": "N-H", "radicals_formed": "CC1=CC=C(O)[N]1 + hydrogen atom, [H]", "bond_dissociation_enthalpy_kj_per_mol": 323.7}
{"bond": "O-H", "radicals_formed": "Cc1ccc([O])[nH]1 + hydrogen atom, [H]", "bond_dissociation_enthalpy_kj_per_mol": 275.0}

### Cc1ccc(S)[nH]1

{"bond": "C-H", "radicals_formed": "Cc1c[c]c(S)[nH]1 + hydrogen atom, [H]", "bond_dissociation_enthalpy_kj_per_mol": 501.1}
{"bond": "C-H", "radicals_formed": "Cc1[c]cc(S)[nH]1 + hydrogen atom, [H]", "bond_dissociation_enthalpy_kj_per_mol": 498.6}
{"bond": "C-C", "radicals_formed": "methyl radical, [CH3] + Sc1cc[c][nH]1", "bond_dissociation_enthalpy_kj_per_mol": 463.9}
{"bond": "C-S", "radicals_formed": "Cc1cc[c][nH]1 + sulfanyl radical, [SH]", "bond_dissociation_enthalpy_kj_per_mol": 401.0}
{"bond": "C-H", "radicals_formed": "[CH2]c1ccc(S)[nH]1 + hydrogen atom, [H]", "bond_dissociation_enthalpy_kj_per_mol": 364.5}
{"bond": "S-H", "radicals_formed": "Cc1ccc([S])[nH]1 + hydrogen atom, [H]", "bond_dissociation_enthalpy_kj_per_mol": 292.1}

### Fc1ccc(S)[nH]1

{"bond": "C-F", "radicals_formed": "fluorine atom, [F] + Sc1cc[c][nH]1", "bond_dissociation_enthalpy_kj_per_mol": 537.9}
{"bond": "C-H", "radicals_formed": "Fc1[c]cc(S)[nH]1 + hydrogen atom, [H]", "bond_dissociation_enthalpy_kj_per_mol": 506.8}
{"bond": "C-H", "radicals_formed": "Fc1c[c]c(S)[nH]1 + hydrogen atom, [H]", "bond_dissociation_enthalpy_kj_per_mol": 502.0}
{"bond": "C-S", "radicals_formed": "Fc1cc[c][nH]1 + sulfanyl radical, [SH]", "bond_dissociation_enthalpy_kj_per_mol": 402.2}
{"bond": "N-H", "radicals_formed": "FC1=CC=C(S)[N]1 + hydrogen atom, [H]", "bond_dissociation_enthalpy_kj_per_mol": 332.6}
{"bond": "S-H", "radicals_formed": "Fc1ccc([S])[nH]1 + hydrogen atom, [H]", "bond_dissociation_enthalpy_kj_per_mol": 294.2}

### Nc1ccc(Cl)[nH]1

{"bond": "C-H", "radicals_formed": "Nc1c[c]c(Cl)[nH]1 + hydrogen atom, [H]", "bond_dissociation_enthalpy_kj_per_mol": 503.1}
{"bond": "C-H", "radicals_formed": "Nc1[c]cc(Cl)[nH]1 + hydrogen atom, [H]", "bond_dissociation_enthalpy_kj_per_mol": 499.9}
{"bond": "C-N", "radicals_formed": "amino radical, [NH2] + Clc1cc[c][nH]1", "bond_dissociation_enthalpy_kj_per_mol": 455.3}
{"bond": "C-Cl", "radicals_formed": "Nc1cc[c][nH]1 + chlorine atom, [Cl]", "bond_dissociation_enthalpy_kj_per_mol": 424.3}
{"bond": "N-H", "radicals_formed": "[NH]c1ccc(Cl)[nH]1 + hydrogen atom, [H]", "bond_dissociation_enthalpy_kj_per_mol": 325.7}
{"bond": "N-H", "radicals_formed": "NC1=CC=C(Cl)[N]1 + hydrogen atom, [H]", "bond_dissociation_enthalpy_kj_per_mol": 310.8}